Computed deprotonation enthalpies (gas phase, 298.15 K, from a machine-learned potential, ±2 kJ/mol):

NC(=O)CC(=O)C=CCC(=O)O

ion formed	atom	deprotonation enthalpy (kJ/mol)
NC(=O)CC(=O)C=C[CH-]C(=O)O	C	1361
NC(=O)CC(=O)C=CCC(=O)[O-]	O	1384
NC(=O)[CH-]C(=O)C=CCC(=O)O	C	1397
[NH-]C(=O)CC(=O)C=CCC(=O)O	N	1411

C[Si](C)(C)C1(NS(=O)(=O)c2cc[nH]c2)CCOCOCC1

ion formed	atom	deprotonation enthalpy (kJ/mol)
C[Si](C)(C)C1(NS(=O)(=O)c2cc[n-]c2)CCOCOCC1	N	1395
C[Si](C)(C)C1([N-]S(=O)(=O)c2cc[nH]c2)CCOCOCC1	N	1431

COc1cscc1C(N)=O

ion formed	atom	deprotonation enthalpy (kJ/mol)
COc1cscc1C([NH-])=O	N	1501

COC(=O)CNC(=O)C(N)CO

ion formed	atom	deprotonation enthalpy (kJ/mol)
COC(=O)C[N-]C(=O)C(N)CO	N	1447
COC(=O)[CH-]NC(=O)C(N)CO	C	1480
COC(=O)CNC(=O)[C-](N)CO	C	1539

C#Cc1cc(C=O)cc(Cc2ccccc2)c1

ion formed	atom	deprotonation enthalpy (kJ/mol)
[C-]#Cc1cc(C=O)cc(Cc2ccccc2)c1	C	1523

C1NC2CCSCC2O1

ion formed	atom	deprotonation enthalpy (kJ/mol)
C1[N-]C2CCSCC2O1	N	1560

CC(C)(C)COC(=O)NCS

ion formed	atom	deprotonation enthalpy (kJ/mol)
CC(C)(C)COC(=O)NC[S-]	S	1439
CC(C)(C)COC(=O)[N-]CS	N	1468

NCNC1C(Cl)C1CO

ion formed	atom	deprotonation enthalpy (kJ/mol)
NC[N-]C1C(Cl)C1CO	N	1527
NCNC1C(Cl)C1C[O-]	O	1528

CC(=O)COC(=O)NCC=O

ion formed	atom	deprotonation enthalpy (kJ/mol)
CC(=O)COC(=O)[N-]CC=O	N	1438
CC(=O)COC(=O)N[CH-]C=O	C	1448
[CH2-]C(=O)COC(=O)NCC=O	C	1494
CC(=O)[CH-]OC(=O)NCC=O	C	1495

CC(=O)OCNc1cccc(S(C)(=O)=O)c1

ion formed	atom	deprotonation enthalpy (kJ/mol)
CC(=O)OC[N-]c1cccc(S(C)(=O)=O)c1	N	1452
[CH2-]C(=O)OCNc1cccc(S(C)(=O)=O)c1	C	1488
[CH2-]S(=O)(=O)c1cccc(NCOC(C)=O)c1	C	1519